Bond lengths and angles (calculated, isolated molecules, atoms numbered as in the SMILES, hydrogens last):

N#CCNC(=O)CCO

bond: length (Å)
- N1#C2: 1.156
- C2-C3: 1.472
- C3-N4: 1.442
- N4-C5: 1.364
- C5=O6: 1.220
- C5-C7: 1.512
- C7-C8: 1.520
- C8-O9: 1.410
- C3-H10: 1.088
- C3-H11: 1.088
- N4-H12: 1.004
- C7-H13: 1.092
- C7-H14: 1.093
- C8-H15: 1.088
- C8-H16: 1.093
- O9-H17: 0.963

angle: value (degrees)
- N1-C2-C3: 178.3
- C2-C3-N4: 112.4
- C3-N4-C5: 120.7
- N4-C5-O6: 121.6
- N4-C5-C7: 115.2
- O6-C5-C7: 123.1
- C5-C7-C8: 111.4
- C7-C8-O9: 111.9

N#CCNC(=O)CCl

bond: length (Å)
- N1#C2: 1.155
- C2-C3: 1.470
- C3-N4: 1.441
- N4-C5: 1.353
- C5=O6: 1.215
- C5-C7: 1.517
- C7-Cl8: 1.780
- C3-H9: 1.088
- C3-H10: 1.088
- N4-H11: 1.005
- C7-H12: 1.085
- C7-H13: 1.085

angle: value (degrees)
- N1-C2-C3: 178.7
- C2-C3-N4: 112.1
- C3-N4-C5: 120.3
- N4-C5-O6: 124.0
- N4-C5-C7: 117.6
- O6-C5-C7: 118.3
- C5-C7-Cl8: 115.8